# Molecules in contact (computed, isolated molecules, best geometry found, against the relaxed molecules far apart, machine-learned potential, ±0.1 kcal/mol)

pair	energy gained on contact (kcal/mol)	closest contact
COC(=O)CS with c1cnc[nH]1	6.3	O···H 2.38 Å